**Conformers, calculated (gas phase, atoms numbered as in the SMILES, hydrogens last, ±0.4 kJ/mol)**

**CC(C)CSC(=O)CCF**

conformer,shape,ΔE (kJ/mol)
1,C1-C2-C4-S5 172°; C2-C4-S5-C6 -83°; C4-S5-C6-O7 0°; S5-C6-C8-C9 -136°; C6-C8-C9-F10 68°,0.00
2,C1-C2-C4-S5 171°; C2-C4-S5-C6 -81°; C4-S5-C6-O7 -2°; S5-C6-C8-C9 140°; C6-C8-C9-F10 -69°,0.49
3,C1-C2-C4-S5 -63°; C2-C4-S5-C6 99°; C4-S5-C6-O7 2°; S5-C6-C8-C9 -142°; C6-C8-C9-F10 69°,2.06
4,C1-C2-C4-S5 172°; C2-C4-S5-C6 -82°; C4-S5-C6-O7 -1°; S5-C6-C8-C9 180°; C6-C8-C9-F10 -180°,2.11
5,C1-C2-C4-S5 -64°; C2-C4-S5-C6 101°; C4-S5-C6-O7 0°; S5-C6-C8-C9 171°; C6-C8-C9-F10 -179°,3.36

**C#Cc1ccnc(NC(=O)[C@@H]2CCCN2)c1NC(C)=O**

conformer,shape,ΔE (kJ/mol)
1,N6-C7-N8-C9 138°; C7-N8-C9-O10 10°; N8-C9-C11-C12 124°; C7-C16-N17-C18 -119°; C16-N17-C18-C19 179°; hydrogen bond N8-H···N15 2.04 Å; hydrogen bond N17-H···O10 1.82 Å,0.00
2,N6-C7-N8-C9 -145°; C7-N8-C9-O10 -1°; N8-C9-C11-C12 110°; C7-C16-N17-C18 42°; C16-N17-C18-C19 -176°; hydrogen bond N8-H···N15 2.07 Å,11.37
3,N6-C7-N8-C9 -145°; C7-N8-C9-O10 1°; N8-C9-C11-C12 131°; C7-C16-N17-C18 42°; C16-N17-C18-C19 -176°; hydrogen bond N8-H···N15 2.09 Å,13.39
4,N6-C7-N8-C9 -137°; C7-N8-C9-O10 -9°; N8-C9-C11-C12 143°; C7-C16-N17-C18 119°; C16-N17-C18-C19 180°; hydrogen bond N17-H···O10 1.84 Å,15.92
5,N6-C7-N8-C9 -134°; C7-N8-C9-O10 -12°; N8-C9-C11-C12 -65°; C7-C16-N17-C18 118°; C16-N17-C18-C19 -180°; hydrogen bond N17-H···O10 1.87 Å,16.06